# Computed reaction energies (isolated molecules, 298.15 K, ±0.6 kcal/mol)

reaction,type,ΔH (kcal/mol)
FCCCCS + C (methane) = CCCF + CCS,exchange of groups with methane,2.7
FCCCCS + ClCl (chlorine) = FCCC(Cl)CS + Cl (hydrogen chloride),chlorination of a saturated carbon,-31.5
N#CCCCC(F)(F)F + ClCl (chlorine) = N#CCC(Cl)CC(F)(F)F + Cl (hydrogen chloride),chlorination of a saturated carbon,-26.6
N#CCCCC(F)(F)F + C (methane) = CC#N (acetonitrile) + CCCC(F)(F)F,exchange of groups with methane,0.9
N#CCCCC1CC1 + [H][H] (hydrogen) = CCCCCCC#N,opening of the three-membered ring with hydrogen,-35.6
N#CCCCC1CC1 + ClCl (chlorine) = N#CCCC(Cl)C1CC1 + Cl (hydrogen chloride),chlorination of a saturated carbon,-31.7
N#CCCCCC1CC1 + ClCl (chlorine) = N#CCCCCC1(Cl)CC1 + Cl (hydrogen chloride),chlorination of a saturated carbon,-30.6
N#CCCCCC1CC1 + ClCl (chlorine) = N#CCCCCC1CC1Cl + Cl (hydrogen chloride),chlorination of a saturated carbon,-28.6
N#CCCCCCCO + C (methane) = CCCCC#N + CCCO (1-propanol),exchange of groups with methane,3.4
N#CCCCCCCO + C (methane) = CC#N (acetonitrile) + CCCCCCO,exchange of groups with methane,3.2
N#CCCCCCN + ClCl (chlorine) = N#CCC(Cl)CCCN + Cl (hydrogen chloride),chlorination of a saturated carbon,-30.5
N#CCCCCCN + O (water) = NCCCCCC(N)=O,addition of water to the C≡N bond,-17.8